Enthalpies of homolysis of C=CC(=C)F (computed, isolated molecules, 298.15 K, machine-learned potential, ±0.4 kcal/mol)

bond: radicals formed, enthalpy of homolysis (kcal/mol)
C-H: C=[C]C(=C)F + [H] (hydrogen atom), 106.0
C-H: [CH]=CC(=C)F + [H] (hydrogen atom), 112.8
C-H: [CH]=C(F)C=C + [H] (hydrogen atom), 115.7
C-F: C=[C]C=C + [F] (fluorine atom), 116.6
C-C: [CH]=C (vinyl radical) + C=[C]F, 118.8